Calculated conformers (isolated molecules, atoms numbered as in the SMILES, hydrogens last, ±0.1 kcal/mol):

O=C(Cc1ccccc1S[C@@H](CCO)c1cnc[nH]1)c1cnns1:

conformer  shape                                                                                              relative energy (kcal/mol)
1          O1-C2-C3-C4 134°; C2-C3-C4-C5 111°; C8-C9-S10-C11 -48°; C9-S10-C11-C12 173°; S10-C11-C12-C13 -67°  0.00
2          O1-C2-C3-C4 155°; C2-C3-C4-C5 116°; C8-C9-S10-C11 -19°; C9-S10-C11-C12 179°; S10-C11-C12-C13 -63°  0.84
3          O1-C2-C3-C4 49°; C2-C3-C4-C5 -74°; C8-C9-S10-C11 76°; C9-S10-C11-C12 -70°; S10-C11-C12-C13 -170°   1.09
4          O1-C2-C3-C4 32°; C2-C3-C4-C5 -118°; C8-C9-S10-C11 75°; C9-S10-C11-C12 168°; S10-C11-C12-C13 -173°  1.14
5          O1-C2-C3-C4 111°; C2-C3-C4-C5 -55°; C8-C9-S10-C11 -72°; C9-S10-C11-C12 169°; S10-C11-C12-C13 177°  2.23

O=C(Cc1ccccn1)[C@@H]1CCC[C@@H]2CCC[C@@H]21:

conformer  shape                                                                                                                   relative energy (kcal/mol)
1          O1-C2-C3-C4 -122°; C2-C3-C4-C5 82°; O1-C2-C10-C11 7°; C2 on C10 equatorial; C15 on C14 equatorial; C17 on C18 axial     0.00
2          O1-C2-C3-C4 -97°; C2-C3-C4-C5 87°; O1-C2-C10-C11 20°; C2 on C10 equatorial; C15 on C14 equatorial; C17 on C18 axial     0.09
3          O1-C2-C3-C4 -139°; C2-C3-C4-C5 -124°; O1-C2-C10-C11 11°; C2 on C10 equatorial; C15 on C14 equatorial; C17 on C18 axial  0.86
4          O1-C2-C3-C4 -85°; C2-C3-C4-C5 58°; O1-C2-C10-C11 131°; C2 on C10 equatorial; C15 on C14 equatorial; C17 on C18 axial    1.18
5          O1-C2-C3-C4 -19°; C2-C3-C4-C5 72°; O1-C2-C10-C11 10°; C2 on C10 equatorial; C15 on C14 equatorial; C17 on C18 axial     1.22

O=C(Cc1ccccn1)[C@@H]1CCC[C@@H]2CCC[C@H]21:

conformer  shape                                                                                                                       relative energy (kcal/mol)
1          O1-C2-C3-C4 108°; C2-C3-C4-C5 -80°; O1-C2-C10-C11 74°; C2 on C10 equatorial; C15 on C14 equatorial; C17 on C18 equatorial   0.00
2          O1-C2-C3-C4 -111°; C2-C3-C4-C5 71°; O1-C2-C10-C11 49°; C2 on C10 equatorial; C15 on C14 equatorial; C17 on C18 equatorial   0.74
3          O1-C2-C3-C4 -69°; C2-C3-C4-C5 68°; O1-C2-C10-C11 109°; C2 on C10 equatorial; C15 on C14 equatorial; C17 on C18 equatorial   1.13
4          O1-C2-C3-C4 84°; C2-C3-C4-C5 -57°; O1-C2-C10-C11 -123°; C2 on C10 equatorial; C15 on C14 equatorial; C17 on C18 equatorial  1.53

O=C(Cc1ccccn1)c1ccc2[nH]nnc2n1:

conformer  shape                                                   relative energy (kcal/mol)
1          O1-C2-C3-C4 122°; C2-C3-C4-C5 147°; O1-C2-C10-C11 -14°  0.00
2          O1-C2-C3-C4 121°; C2-C3-C4-C5 146°; O1-C2-C10-C11 -12°  0.00
3          O1-C2-C3-C4 -5°; C2-C3-C4-C5 81°; O1-C2-C10-C11 4°      0.85

O=C(Cc1ccccn1)c1cccc2ncncc12:

conformer  shape                                                      relative energy (kcal/mol)
1          O1-C2-C3-C4 -85°; C2-C3-C4-C5 72°; O1-C2-C10-C11 157°      0.00
2          O1-C2-C3-C4 115°; C2-C3-C4-C5 -63°; O1-C2-C10-C11 164°     0.40
3          O1-C2-C3-C4 -125°; C2-C3-C4-C5 -144°; O1-C2-C10-C11 -140°  1.30

O=C(Cc1ccccn1)c1ccns1:

conformer  shape                                                    relative energy (kcal/mol)
1          O1-C2-C3-C4 102°; C2-C3-C4-C5 -70°; O1-C2-C10-C11 -177°  0.00
2          O1-C2-C3-C4 105°; C2-C3-C4-C5 -67°; O1-C2-C10-C11 -179°  0.00